## Molecules in contact (computed, gas phase, best geometry found, against the relaxed molecules far apart, ±0.4 kJ/mol)

| pair | interaction energy (kJ/mol) |
| --- | --- |
| [OH-] with CN(C)C | -58.1 |
| CC(=O)C(N)=O with O | -40.0 |
| Nc1ccccc1 with N#N | -7.4 |
| CCF with c1ccccc1 | -11.8 |
| C=CCCC with c1ccccc1 | -11.3 |
| C#C[C@@H](Br)CCl with CNC | -23.1 |
| OCC(F)(F)F with O=c1cccc[nH]1 | -55.5 |
| F with N#N | -9.6 |